Conformers, calculated (isolated molecules, atoms numbered as in the SMILES, hydrogens last, ±0.1 kcal/mol):

CC(=O)CC(=O)OOC(C)=O:

conformer: shape | relative energy (kcal/mol)
1: C1-C2-C4-C5 35°; C2-C4-C5-O6 -89°; C4-C5-O7-O8 -179°; C5-O7-O8-C9 79°; O7-O8-C9-C10 -178° | 0.00
2: C1-C2-C4-C5 -56°; C2-C4-C5-O6 -70°; C4-C5-O7-O8 178°; C5-O7-O8-C9 79°; O7-O8-C9-C10 -177° | 0.37
3: C1-C2-C4-C5 -33°; C2-C4-C5-O6 -60°; C4-C5-O7-O8 180°; C5-O7-O8-C9 79°; O7-O8-C9-C10 -177° | 0.38
4: C1-C2-C4-C5 -70°; C2-C4-C5-O6 -1°; C4-C5-O7-O8 180°; C5-O7-O8-C9 78°; O7-O8-C9-C10 -178° | 0.93
5: C1-C2-C4-C5 53°; C2-C4-C5-O6 26°; C4-C5-O7-O8 -177°; C5-O7-O8-C9 78°; O7-O8-C9-C10 -178° | 1.34

19
CC(=O)CC(=O)OOC(C)=O conformer 1, 0.00 kcal/mol
C -1.74 0.97 -1.49
C -2.34 1.02 -0.12
O -3.05 1.93 0.26
C -2.07 -0.15 0.82
C -0.71 -0.75 0.66
O -0.38 -1.63 -0.07
O 0.15 -0.07 1.49
O 1.48 -0.59 1.37
C 2.09 -0.10 0.23
C 3.45 -0.72 0.13
O 1.57 0.66 -0.52
H -2.14 1.77 -2.10
H -0.65 1.07 -1.41
H -1.93 -0.00 -1.95
H -2.24 0.19 1.84
H -2.79 -0.94 0.58
H 4.08 -0.07 -0.46
H 3.88 -0.89 1.12
H 3.34 -1.68 -0.37

19
CC(=O)CC(=O)OOC(C)=O conformer 2, 0.37 kcal/mol
C 1.33 -1.09 -1.82
C 2.33 -0.13 -1.24
O 3.21 0.39 -1.87
C 2.20 0.16 0.26
C 0.83 0.65 0.63
O 0.34 1.70 0.34
O 0.19 -0.34 1.34
O -1.12 0.11 1.73
C -2.00 0.02 0.68
C -3.31 0.57 1.14
O -1.72 -0.42 -0.39
H 1.54 -1.23 -2.88
H 0.32 -0.72 -1.68
H 1.40 -2.04 -1.30
H 2.92 0.94 0.52
H 2.43 -0.75 0.81
H -3.28 1.66 1.02
H -4.10 0.17 0.51
H -3.50 0.34 2.18

19
CC(=O)CC(=O)OOC(C)=O conformer 3, 0.38 kcal/mol
C 1.46 -1.72 0.91
C 0.30 -1.96 1.83
O 0.37 -2.67 2.81
C -1.04 -1.31 1.48
C -0.88 0.02 0.80
O -0.34 0.99 1.23
O -1.46 -0.05 -0.45
O -1.34 1.20 -1.12
C -0.07 1.34 -1.65
C 0.02 2.69 -2.28
O 0.77 0.50 -1.58
H 1.79 -0.69 1.01
H 1.16 -1.85 -0.13
H 2.27 -2.40 1.16
H -1.59 -1.17 2.40
H -1.59 -2.00 0.84
H 0.83 2.68 -3.01
H 0.25 3.41 -1.50
H -0.91 2.97 -2.75

19
CC(=O)CC(=O)OOC(C)=O conformer 4, 0.93 kcal/mol
C 0.87 -2.92 0.19
C 1.94 -1.92 0.50
O 3.12 -2.12 0.30
C 1.49 -0.60 1.12
C 0.74 0.25 0.13
O 0.51 0.00 -1.01
O 0.36 1.40 0.77
O -0.36 2.25 -0.12
C -1.66 1.79 -0.27
C -2.35 2.68 -1.25
O -2.09 0.84 0.30
H 1.31 -3.81 -0.24
H 0.14 -2.48 -0.49
H 0.34 -3.18 1.11
H 2.37 -0.05 1.47
H 0.84 -0.78 1.98
H -2.20 2.26 -2.24
H -3.41 2.69 -1.02
H -1.95 3.69 -1.23

CC(=O)NCC(=O)OOC(C)=O:

1: C1-C2-N4-C5 -179°; C2-N4-C5-C6 -175°; N4-C5-C6-O7 -3°; C5-C6-O8-O9 178°; C6-O8-O9-C10 -79° | 0.00
2: C1-C2-N4-C5 174°; C2-N4-C5-C6 -154°; N4-C5-C6-O7 -7°; C5-C6-O8-O9 177°; C6-O8-O9-C10 -78° | 0.06
3: C1-C2-N4-C5 -169°; C2-N4-C5-C6 84°; N4-C5-C6-O7 11°; C5-C6-O8-O9 -175°; C6-O8-O9-C10 77° | 0.09
4: C1-C2-N4-C5 171°; C2-N4-C5-C6 -92°; N4-C5-C6-O7 -175°; C5-C6-O8-O9 -179°; C6-O8-O9-C10 79° | 1.34
5: C1-C2-N4-C5 -175°; C2-N4-C5-C6 99°; N4-C5-C6-O7 164°; C5-C6-O8-O9 180°; C6-O8-O9-C10 -80° | 1.51

CC(=O)OOC(=O)CB(O)O:

1: C1-C2-O4-O5 -179°; C2-O4-O5-C6 -81°; O4-O5-C6-O7 -3°; O5-C6-C8-B9 -81°; C6-C8-B9-O10 -167°; hydrogen bond O11-H···O3 1.88 Å | 0.00
2: C1-C2-O4-O5 -177°; C2-O4-O5-C6 78°; O4-O5-C6-O7 2°; O5-C6-C8-B9 82°; C6-C8-B9-O10 -15°; hydrogen bond O10-H···O3 1.90 Å | 3.11
3: C1-C2-O4-O5 -179°; C2-O4-O5-C6 -80°; O4-O5-C6-O7 -3°; O5-C6-C8-B9 -83°; C6-C8-B9-O10 -166°; hydrogen bond O11-H···O3 1.90 Å | 3.21
4: C1-C2-O4-O5 -178°; C2-O4-O5-C6 80°; O4-O5-C6-O7 0°; O5-C6-C8-B9 141°; C6-C8-B9-O10 -159°; hydrogen bond O11-H···O7 2.00 Å | 4.91
5: C1-C2-O4-O5 -177°; C2-O4-O5-C6 -81°; O4-O5-C6-O7 0°; O5-C6-C8-B9 -139°; C6-C8-B9-O10 159°; hydrogen bond O11-H···O7 2.00 Å | 5.03

18
CC(=O)OOC(=O)CB(O)O conformer 1, 0.00 kcal/mol
C 3.20 0.80 -1.00
C 1.86 0.24 -0.64
O 0.95 0.03 -1.40
O 1.82 -0.01 0.70
O 0.55 -0.57 1.05
C -0.40 0.45 1.17
O -0.14 1.60 1.04
C -1.72 -0.20 1.39
B -2.39 -0.71 0.03
O -3.70 -1.06 0.12
O -1.75 -0.83 -1.16
H 3.73 0.06 -1.60
H 3.78 1.03 -0.11
H 3.05 1.69 -1.59
H -2.38 0.51 1.87
H -1.61 -1.07 2.04
H -4.04 -1.37 -0.72
H -0.81 -0.58 -1.19

18
CC(=O)OOC(=O)CB(O)O conformer 2, 3.11 kcal/mol
C -1.25 1.71 -2.74
C -1.01 0.90 -1.50
O -1.06 -0.29 -1.39
O -0.66 1.75 -0.48
O -0.36 1.01 0.70
C 0.92 0.47 0.61
O 1.64 0.66 -0.32
C 1.12 -0.41 1.79
B 0.48 -1.87 1.59
O -0.39 -2.19 0.63
O 0.82 -2.86 2.47
H -2.01 1.21 -3.33
H -0.33 1.73 -3.30
H -1.55 2.72 -2.50
H 0.65 0.04 2.67
H 2.19 -0.48 1.97
H -0.64 -1.50 0.00
H 1.45 -2.60 3.13

18
CC(=O)OOC(=O)CB(O)O conformer 3, 3.21 kcal/mol
C 2.11 0.91 -2.61
C 1.11 0.75 -1.51
O 1.15 1.26 -0.43
O 0.12 -0.08 -1.92
O -0.87 -0.23 -0.90
C -0.44 -1.14 0.06
O 0.59 -1.74 -0.03
C -1.43 -1.13 1.17
B -1.17 0.06 2.22
O -1.80 0.03 3.42
O -0.38 1.12 1.99
H 2.18 1.97 -2.86
H 1.84 0.34 -3.49
H 3.08 0.58 -2.24
H -1.38 -2.10 1.66
H -2.43 -1.00 0.76
H -2.35 -0.74 3.56
H 0.08 1.15 1.13

18
CC(=O)OOC(=O)CB(O)O conformer 4, 4.91 kcal/mol
C -1.92 -1.10 2.88
C -1.41 -0.25 1.76
O -0.77 0.75 1.83
O -1.80 -0.83 0.57
O -1.29 -0.07 -0.54
C 0.03 -0.36 -0.76
O 0.65 -1.15 -0.10
C 0.53 0.45 -1.91
B 2.02 0.98 -1.69
O 2.49 2.05 -2.39
O 2.88 0.37 -0.85
H -2.19 -0.46 3.71
H -2.77 -1.70 2.57
H -1.11 -1.76 3.19
H -0.18 1.23 -2.15
H 0.56 -0.23 -2.77
H 1.83 2.46 -2.95
H 2.46 -0.37 -0.39

CC(=O)OOC(=O)CC#N:

1: C1-C2-O4-O5 178°; C2-O4-O5-C6 -77°; O4-O5-C6-O7 -4°; O5-C6-C8-C9 162° | 0.00
2: C1-C2-O4-O5 -177°; C2-O4-O5-C6 -79°; O4-O5-C6-O7 -3°; O5-C6-C8-C9 159° | 0.13
3: C1-C2-O4-O5 179°; C2-O4-O5-C6 -78°; O4-O5-C6-O7 -1°; O5-C6-C8-C9 36° | 0.24
4: C1-C2-O4-O5 3°; C2-O4-O5-C6 -95°; O4-O5-C6-O7 4°; O5-C6-C8-C9 -66° | 4.14

15
CC(=O)OOC(=O)CC#N conformer 1, 0.00 kcal/mol
C -2.05 -2.31 0.12
C -1.48 -0.93 -0.01
O -1.63 -0.15 -0.90
O -0.70 -0.68 1.11
O -0.10 0.61 1.00
C 0.95 0.57 0.12
O 1.36 -0.40 -0.42
C 1.43 2.00 -0.04
C 2.77 2.06 -0.59
N 3.84 2.14 -1.02
H -2.21 -2.58 1.16
H -1.33 -3.00 -0.31
H -2.97 -2.36 -0.44
H 1.39 2.52 0.92
H 0.73 2.50 -0.71

15
CC(=O)OOC(=O)CC#N conformer 2, 0.13 kcal/mol
C 0.66 -0.76 -2.95
C -0.07 -0.35 -1.72
O -0.85 0.54 -1.58
O 0.29 -1.21 -0.70
O -0.45 -0.90 0.49
C 0.12 0.18 1.12
O 1.10 0.74 0.78
C -0.79 0.51 2.29
C -0.09 1.28 3.31
N 0.43 1.89 4.14
H 1.61 -1.23 -2.71
H 0.04 -1.48 -3.50
H 0.81 0.11 -3.57
H -1.63 1.09 1.89
H -1.19 -0.40 2.72

15
CC(=O)OOC(=O)CC#N conformer 3, 0.24 kcal/mol
C 1.21 0.79 2.70
C 0.32 0.73 1.49
O -0.86 0.86 1.43
O 1.12 0.47 0.39
O 0.32 0.37 -0.78
C -0.30 -0.84 -0.82
O -0.18 -1.71 -0.02
C -1.22 -0.88 -2.03
C -0.73 -0.17 -3.20
N -0.35 0.37 -4.15
H 2.18 1.20 2.46
H 0.71 1.39 3.46
H 1.34 -0.22 3.07
H -1.39 -1.92 -2.27
H -2.17 -0.44 -1.71

15
CC(=O)OOC(=O)CC#N conformer 4, 4.14 kcal/mol
C 1.51 -0.07 -1.22
C 0.78 1.10 -1.78
O 0.94 1.61 -2.84
O -0.23 1.68 -1.01
O -0.33 1.06 0.29
C -1.30 0.10 0.29
O -1.93 -0.26 -0.66
C -1.39 -0.46 1.70
C -0.16 -1.16 2.06
N 0.83 -1.71 2.30
H 2.31 -0.32 -1.91
H 1.93 0.16 -0.24
H 0.84 -0.92 -1.11
H -1.57 0.35 2.40
H -2.23 -1.15 1.72

CC(=O)OOC(=O)CC(F)F:

1: C1-C2-O4-O5 179°; C2-O4-O5-C6 -78°; O4-O5-C6-O7 -2°; O5-C6-C8-C9 146°; C6-C8-C9-F10 174° | 0.00
2: C1-C2-O4-O5 177°; C2-O4-O5-C6 -81°; O4-O5-C6-O7 3°; O5-C6-C8-C9 -156°; C6-C8-C9-F10 72° | 0.65
3: C1-C2-O4-O5 178°; C2-O4-O5-C6 -79°; O4-O5-C6-O7 -5°; O5-C6-C8-C9 -84°; C6-C8-C9-F10 174° | 1.01
4: C1-C2-O4-O5 -178°; C2-O4-O5-C6 80°; O4-O5-C6-O7 -1°; O5-C6-C8-C9 -92°; C6-C8-C9-F10 -57° | 2.46
5: C1-C2-O4-O5 179°; C2-O4-O5-C6 81°; O4-O5-C6-O7 -2°; O5-C6-C8-C9 -98°; C6-C8-C9-F10 -60° | 2.57

17
CC(=O)OOC(=O)CC(F)F conformer 1, 0.00 kcal/mol
C 2.83 1.43 -1.56
C 1.39 1.07 -1.36
O 0.44 1.78 -1.36
O 1.33 -0.29 -1.12
O -0.02 -0.69 -0.90
C -0.41 -0.37 0.37
O 0.29 0.13 1.19
C -1.86 -0.74 0.53
C -2.14 -1.20 1.93
F -3.47 -1.40 2.08
F -1.53 -2.39 2.15
H 3.33 0.71 -2.20
H 2.88 2.42 -1.99
H 3.32 1.43 -0.59
H -2.15 -1.52 -0.18
H -2.44 0.15 0.32
H -1.80 -0.50 2.70

17
CC(=O)OOC(=O)CC(F)F conformer 2, 0.65 kcal/mol
C -0.73 -1.79 -2.90
C -0.60 -1.49 -1.44
O -1.45 -1.46 -0.61
O 0.73 -1.20 -1.19
O 0.91 -0.84 0.18
C 0.56 0.47 0.37
O 0.11 1.19 -0.47
C 0.87 0.83 1.80
C 0.02 1.98 2.26
F -1.26 1.56 2.43
F 0.47 2.41 3.47
H -1.64 -2.36 -3.06
H 0.14 -2.34 -3.27
H -0.79 -0.85 -3.44
H 1.92 1.12 1.85
H 0.73 -0.03 2.46
H 0.01 2.82 1.57

17
CC(=O)OOC(=O)CC(F)F conformer 3, 1.01 kcal/mol
C -0.15 -2.71 1.90
C -0.37 -1.42 1.18
O -1.21 -1.15 0.38
O 0.61 -0.53 1.59
O 0.45 0.71 0.89
C 0.97 0.60 -0.39
O 1.54 -0.35 -0.81
C 0.63 1.88 -1.10
C -0.77 1.81 -1.67
F -1.08 3.02 -2.20
F -0.81 0.91 -2.68
H -1.06 -3.30 1.83
H 0.67 -3.23 1.42
H 0.11 -2.53 2.94
H 1.34 2.03 -1.92
H 0.68 2.72 -0.41
H -1.53 1.54 -0.94

17
CC(=O)OOC(=O)CC(F)F conformer 4, 2.46 kcal/mol
C -0.20 -2.88 -1.99
C 0.26 -2.02 -0.85
O 1.36 -1.95 -0.38
O -0.81 -1.26 -0.42
O -0.40 -0.39 0.63
C 0.23 0.71 0.11
O 0.42 0.90 -1.05
C 0.62 1.61 1.26
C -0.45 2.64 1.58
F -0.73 3.38 0.49
F -1.59 2.02 1.95
H 0.34 -3.82 -1.95
H 0.05 -2.36 -2.91
H -1.27 -3.04 -1.95
H 1.52 2.13 0.96
H 0.81 1.02 2.15
H -0.15 3.31 2.38

CC(=O)OOC(=O)CCC#N:

1: C1-C2-O4-O5 -179°; C2-O4-O5-C6 78°; O4-O5-C6-O7 2°; O5-C6-C8-C9 -174°; C6-C8-C9-C10 -180° | 0.00
2: C1-C2-O4-O5 178°; C2-O4-O5-C6 -78°; O4-O5-C6-O7 -2°; O5-C6-C8-C9 160°; C6-C8-C9-C10 -70° | 0.38
3: C1-C2-O4-O5 179°; C2-O4-O5-C6 -78°; O4-O5-C6-O7 -2°; O5-C6-C8-C9 159°; C6-C8-C9-C10 -70° | 0.39
4: C1-C2-O4-O5 179°; C2-O4-O5-C6 -77°; O4-O5-C6-O7 -4°; O5-C6-C8-C9 -99°; C6-C8-C9-C10 180° | 0.41
5: C1-C2-O4-O5 -178°; C2-O4-O5-C6 81°; O4-O5-C6-O7 -2°; O5-C6-C8-C9 172°; C6-C8-C9-C10 -72° | 1.28

18
CC(=O)OOC(=O)CCC#N conformer 1, 0.00 kcal/mol
C -0.04 -2.01 -3.24
C 0.28 -0.91 -2.27
O 0.04 0.25 -2.37
O 0.92 -1.47 -1.18
O 1.23 -0.46 -0.22
C 0.10 -0.13 0.49
O -0.96 -0.64 0.36
C 0.47 0.97 1.45
C -0.71 1.26 2.38
C -0.37 2.33 3.32
N -0.08 3.17 4.05
H 0.65 -2.84 -3.14
H -0.02 -1.61 -4.24
H -1.05 -2.36 -3.02
H 1.35 0.67 2.02
H 0.74 1.85 0.87
H -1.58 1.56 1.80
H -0.98 0.37 2.94

18
CC(=O)OOC(=O)CCC#N conformer 2, 0.38 kcal/mol
C 1.21 1.18 3.29
C 0.36 1.21 2.06
O -0.83 1.22 1.99
O 1.19 1.18 0.96
O 0.42 1.16 -0.24
C -0.07 -0.10 -0.46
O 0.14 -1.05 0.22
C -0.94 -0.05 -1.69
C -1.13 -1.44 -2.28
C 0.10 -1.94 -2.89
N 1.08 -2.30 -3.37
H 1.51 0.15 3.48
H 2.11 1.78 3.15
H 0.63 1.55 4.13
H -1.91 0.35 -1.37
H -0.52 0.65 -2.42
H -1.45 -2.13 -1.51
H -1.90 -1.41 -3.05

18
CC(=O)OOC(=O)CCC#N conformer 3, 0.39 kcal/mol
C -0.13 -3.56 1.01
C -0.33 -2.09 1.17
O -1.34 -1.51 1.44
O 0.87 -1.46 0.91
O 0.71 -0.04 1.02
C 0.11 0.45 -0.11
O -0.20 -0.19 -1.06
C -0.11 1.93 0.09
C -0.28 2.64 -1.24
C 0.97 2.69 -1.99
N 1.98 2.72 -2.56
H -0.72 -4.08 1.76
H -0.48 -3.84 0.02
H 0.92 -3.83 1.10
H 0.70 2.35 0.68
H -1.03 2.03 0.68
H -0.62 3.67 -1.08
H -1.03 2.13 -1.85

18
CC(=O)OOC(=O)CCC#N conformer 4, 0.41 kcal/mol
C 0.84 -3.14 -1.51
C 0.44 -1.74 -1.18
O 1.09 -0.74 -1.29
O -0.84 -1.76 -0.68
O -1.25 -0.44 -0.32
C -0.66 -0.07 0.86
O 0.02 -0.78 1.53
C -0.98 1.38 1.11
C 0.24 2.21 0.68
C -0.01 3.64 0.89
N -0.23 4.76 1.06
H 1.71 -3.12 -2.15
H 0.02 -3.67 -2.00
H 1.07 -3.66 -0.59
H -1.17 1.51 2.17
H -1.86 1.68 0.55
H 0.46 2.04 -0.37
H 1.11 1.91 1.25